## Computed geometry and vibrations of COC(=O)C[C@@H](C)CCN, C7H15NO2 (gas phase, Å, at the energy minimum)

25
C7H15NO2
C 1.00 -3.53 0.06
O 1.42 -2.17 0.22
C 0.45 -1.35 0.66
O -0.67 -1.73 0.92
C 0.92 0.08 0.75
C 0.46 0.92 -0.45
C 1.07 0.42 -1.75
C -1.06 1.01 -0.58
C -1.79 1.45 0.68
N -1.23 2.70 1.20
H 1.87 -4.06 -0.31
H 0.18 -3.60 -0.64
H 0.68 -3.94 1.02
H 2.01 0.09 0.81
H 0.52 0.51 1.67
H 0.84 1.93 -0.25
H 0.80 1.07 -2.58
H 0.72 -0.58 -1.98
H 2.16 0.39 -1.69
H -1.28 1.72 -1.39
H -1.46 0.05 -0.89
H -2.86 1.52 0.45
H -1.68 0.69 1.45
H -1.39 3.45 0.54
H -1.70 2.97 2.05

Frequencies (harmonic, cm-1): 28, 58, 86, 115, 154, 162, 207, 225, 244, 258, 312, 335, 358, 453, 472, 534, 623, 762, 803, 835, 869, 886, 926, 944, 986, 1020, 1041, 1056, 1106, 1123, 1159, 1180, 1185, 1217, 1229, 1286, 1290, 1307, 1341, 1350, 1396, 1414, 1422, 1428, 1475, 1484, 1493, 1496, 1504, 1508, 1508, 1538, 1659, 1783, 2993, 3015, 3030, 3056, 3064, 3072, 3079, 3095, 3104, 3113, 3133, 3145, 3178, 3496, 3582
Zero-point energy: 139.8 kcal/mol
Entropy at 298.15 K (vibrations below 60 cm^-1 counted as 60): 450.6 J/(mol K)
Rotational constants (GHz): 2.263, 0.765, 0.663